**Heats of reaction (calculated, isolated molecules, 298.15 K, ±0.4 to 1.3 kcal/mol)**

| reaction | ΔH (kcal/mol) | Gibbs energy of reaction (kcal/mol) |
| --- | --- | --- |
| C#CCNS(=O)(=O)c1cccc(Cl)c1 + nitric acid (O[N+](=O)[O-]) ⇌ C#CCNS(=O)(=O)c1cc(Cl)cc([N+](=O)[O-])c1 + water (O) | -27.3 | -25.7 |
| C#CCNS(=O)(=O)c1cccc(Cl)c1 + chlorine (ClCl) ⇌ C#CCNS(=O)(=O)c1ccc(Cl)c(Cl)c1 + hydrogen chloride (Cl) | -26.9 | -26.2 |
| CSC=CC=N + hydrogen chloride (Cl) ⇌ CSC(Cl)CC=N | -7.6 | 2.3 |
| CSC=CC=N + bromine (BrBr) ⇌ CSC(Br)C(Br)C=N | -19.6 | -8.2 |
| COC1CCC=CC1C1CO1 + chlorine (ClCl) ⇌ COC1CCC=CC1C1OC1Cl + hydrogen chloride (Cl) | -30.6 | -29.2 |
| COC1CCC=CC1C1CO1 + hydrogen bromide (Br) ⇌ COC1CCCC(Br)C1C1CO1 | -17.7 | -6.4 |
| CCc1cc(C2CC2)nc(C(F)(F)F)c1 + nitric acid (O[N+](=O)[O-]) ⇌ CCc1cc(C2CC2)nc(C(F)(F)F)c1[N+](=O)[O-] + water (O) | -20.5 | -18.7 |
| CCc1cc(C2CC2)nc(C(F)(F)F)c1 + hydrogen ([H][H]) ⇌ CCc1cc(C(C)C)nc(C(F)(F)F)c1 | -35.4 | -27.5 |
| C=CC(C)OC(OC(=O)c1cc(SC)nc(C(C)C)n1)C(N)=O + 1,3-butadiene (C=CC=C) ⇌ CSc1cc(C(=O)OC(OC(C)C2CC=CCC2)C(N)=O)nc(C(C)C)n1 | -38.9 | -23.7 |
| C=CC(C)OC(OC(=O)c1cc(SC)nc(C(C)C)n1)C(N)=O + bromine (BrBr) ⇌ CSc1cc(C(=O)OC(OC(C)C(Br)CBr)C(N)=O)nc(C(C)C)n1 | -26.6 | -13.8 |
| C=Cc1n[nH]c(NC(C)=O)n1 + hydrogen ([H][H]) ⇌ CCc1n[nH]c(NC(C)=O)n1 | -28.4 | -20.1 |
| C=Cc1n[nH]c(NC(C)=O)n1 + hydrogen bromide (Br) ⇌ CC(=O)Nc1nc(CCBr)n[nH]1 | -14.9 | -4.5 |
| N#CC=CC1CC1CCl + hydrogen ([H][H]) ⇌ N#CCCC1CC1CCl | -27.5 | -19.1 |
| N#CC=CC1CC1CCl + chlorine (ClCl) ⇌ N#CC=CC1(Cl)CC1CCl + hydrogen chloride (Cl) | -24.9 | -24.0 |
| SCSCCc1ccccc1 + chlorine (ClCl) ⇌ SCSCC(Cl)c1ccccc1 + hydrogen chloride (Cl) | -29.3 | -28.8 |
| SCSCCc1ccccc1 + methane (C) ⇌ ethylbenzene (CCc1ccccc1) + CSCS | 5.0 | 1.5 |
| FCCBr + hydrogen chloride (Cl) ⇌ FCCCl + hydrogen bromide (Br) | 1.7 | 1.6 |
| FCCBr + methane (C) ⇌ bromomethane (CBr) + CCF | 1.6 | 0.4 |
| COc1cc(C2CC2)cc(F)n1 + chlorine (ClCl) ⇌ Fc1cc(C2CC2)cc(OCCl)n1 + hydrogen chloride (Cl) | -27.5 | -26.9 |
| COc1cc(C2CC2)cc(F)n1 + chlorine (ClCl) ⇌ COc1nc(F)cc(C2CC2)c1Cl + hydrogen chloride (Cl) | -25.4 | -25.0 |
| NC(=O)C(CO)C(=O)NCCO + chlorine (ClCl) ⇌ NC(=O)C(C(=O)NCCO)C(O)Cl + hydrogen chloride (Cl) | -30.9 | -31.2 |
| NC(=O)C(CO)C(=O)NCCO ⇌ NC(=O)C(CO)C(=O)NCC=O + hydrogen ([H][H]) | 19.6 | 9.7 |
| N#Cc1ccc(C=COP(=O)(O)O)cc1 + water (O) ⇌ N#Cc1ccc(C(O)COP(=O)(O)O)cc1 | -11.0 | 1.9 |
| N#Cc1ccc(C=COP(=O)(O)O)cc1 + hydrogen chloride (Cl) ⇌ N#Cc1ccc(CC(Cl)OP(=O)(O)O)cc1 | -13.5 | -2.7 |